**Calculated geometry (isolated molecules, Å, at the energy minimum)**

**CC(C)c1cnnc(NC(=O)c2cccc3ccccc23)c1, C18H17N3O**

Rotational constants (GHz): 0.694, 0.122, 0.110

39
CC(C)c1cnnc(NC(=O)c2cccc3ccccc23)c1
C 5.1136 -1.5633 -1.8820
C 3.7705 -2.1027 -1.3940
C 3.5889 -3.5646 -1.8007
C 2.6239 -1.2632 -1.8945
C 2.4193 -1.0369 -3.2626
N 1.4267 -0.3077 -3.7542
N 0.5539 0.2499 -2.9224
C 0.6885 0.0658 -1.6106
N -0.3018 0.7274 -0.8870
C -0.5423 0.6802 0.4622
O 0.0960 -0.0135 1.2334
C -1.6535 1.5825 0.8991
C -1.7032 2.8669 0.4053
C -2.6994 3.7708 0.8268
C -3.6465 3.3666 1.7282
C -3.6366 2.0494 2.2499
C -4.6294 1.6272 3.1684
C -4.6248 0.3513 3.6656
C -3.6218 -0.5567 3.2642
C -2.6432 -0.1777 2.3810
C -2.6238 1.1372 1.8476
C 1.7168 -0.6875 -1.0325
H 5.9294 -2.1410 -1.4490
H 5.2456 -0.5189 -1.6026
H 5.1934 -1.6362 -2.9669
H 3.7533 -2.0456 -0.3034
H 3.5940 -3.6673 -2.8864
H 4.4019 -4.1704 -1.4017
H 2.6466 -3.9633 -1.4278
H 3.0823 -1.4547 -4.0079
H -0.9495 1.2335 -1.4702
H -0.9488 3.2010 -0.2946
H -2.7062 4.7779 0.4360
H -4.4197 4.0485 2.0571
H -5.3930 2.3337 3.4659
H -5.3867 0.0368 4.3647
H -3.6226 -1.5620 3.6610
H -1.8684 -0.8721 2.0969
H 1.7766 -0.8013 0.0375

**O=C=C(CO)CC=O, C5H6O3**

Rotational constants (GHz): 2.724, 1.589, 1.179

14
O=C=C(CO)CC=O
O -2.1254 -0.5896 -2.2287
C -1.4318 -0.4340 -1.3095
C -0.6687 -0.2586 -0.2512
C -1.0746 0.7891 0.7614
O -0.5796 2.0816 0.4953
C 0.5798 -1.0788 -0.0958
C 1.8714 -0.3027 -0.0652
O 1.9634 0.9012 -0.0380
H -2.1582 0.8809 0.7967
H -0.7420 0.4356 1.7441
H 0.3552 1.9805 0.2796
H 0.5553 -1.6503 0.8411
H 0.6734 -1.8294 -0.8842
H 2.7819 -0.9256 -0.0457

**CC(C)c1c(N(C)C)cnnc1COP(C)C, C12H22N3OP**

Rotational constants (GHz): 0.687, 0.281, 0.253

39
CC(C)c1c(N(C)C)cnnc1COP(C)C
C 0.4468 -1.9832 -0.1437
C -0.2964 -1.2104 0.9458
C -1.5032 -1.9968 1.4588
C -0.6754 0.1807 0.4879
C -1.5645 0.4405 -0.5431
N -2.1992 -0.6115 -1.2795
C -3.6476 -0.5991 -1.1110
C -1.8337 -0.5853 -2.6910
C -1.8255 1.7812 -0.8519
N -1.2839 2.8176 -0.2309
N -0.4185 2.5805 0.7547
C -0.1263 1.3289 1.1016
C 0.9004 1.2297 2.2010
O 2.0918 0.6065 1.7270
P 3.2660 1.6081 1.1126
C 4.5475 0.3191 0.9880
C 2.7958 1.6894 -0.6568
H 0.7890 -2.9389 0.2540
H -0.2066 -2.1780 -0.9916
H 1.3202 -1.4278 -0.4850
H 0.3997 -1.0948 1.7738
H -1.1676 -2.9374 1.8959
H -2.1896 -2.2221 0.6463
H -2.0401 -1.4404 2.2277
H -4.0628 -1.4824 -1.5947
H -4.1256 0.2880 -1.5466
H -3.8914 -0.6370 -0.0511
H -2.2352 -1.4763 -3.1718
H -0.7497 -0.5976 -2.7867
H -2.2200 0.2947 -3.2217
H -2.5129 2.0361 -1.6485
H 1.1030 2.2383 2.5635
H 0.5340 0.6217 3.0277
H 4.1662 -0.5642 0.4750
H 5.3962 0.7204 0.4335
H 4.8872 0.0411 1.9837
H 3.6310 2.1147 -1.2160
H 2.5642 0.6998 -1.0539
H 1.9361 2.3463 -0.7828

**CC[C@@H]1CC[C@H]1NC(C)=O, C8H15NO**

Rotational constants (GHz): 1.832, 0.931, 0.701

25
CC[C@@H]1CC[C@H]1NC(C)=O
C -1.6985 -0.6078 -1.6585
C -1.1917 0.8289 -1.6434
C -0.6117 1.2250 -0.3045
C 0.1306 2.5729 -0.1559
C 1.1161 1.8773 0.8086
C 0.6882 0.5393 0.1832
N 0.6243 -0.6140 1.0388
C 0.9522 -1.8675 0.6252
C 0.8219 -2.9527 1.6659
O 1.3305 -2.1096 -0.5083
H -0.8826 -1.3071 -1.4768
H -2.4566 -0.7590 -0.8883
H -2.1458 -0.8572 -2.6196
H -2.0011 1.5169 -1.9010
H -0.4203 0.9536 -2.4084
H -1.3680 1.1370 0.4825
H 0.6193 2.8487 -1.0902
H -0.4314 3.4239 0.2195
H 2.1693 2.1437 0.7710
H 0.7631 1.9487 1.8386
H 1.3135 0.2730 -0.6680
H 0.2808 -0.4953 1.9747
H 0.4670 -2.5883 2.6278
H 0.1363 -3.7087 1.2909
H 1.7945 -3.4215 1.7961

**OB(O)c1cc(Cl)nnn1, C3H3BClN3O2**

Rotational constants (GHz): 2.379, 0.678, 0.528

13
OB(O)c1cc(Cl)nnn1
O -1.1633 -1.9269 -0.3716
B -1.3982 -0.6715 0.1033
O -2.5805 -0.1902 0.5455
C -0.1389 0.2822 0.1230
C 1.1031 -0.1518 -0.3025
C 2.1153 0.7894 -0.2282
Cl 3.7133 0.3929 -0.7223
N 1.9245 2.0194 0.2145
N 0.7011 2.3797 0.6090
N -0.3099 1.5470 0.5700
H -1.9193 -2.5144 -0.3913
H -3.3171 -0.8016 0.5166
H 1.2699 -1.1540 -0.6660

**CO[C@@](O)(CP(C)C)[N+](=O)[O-], C5H12NO4P**

Rotational constants (GHz): 1.577, 0.634, 0.590

23
CO[C@@](O)(CP(C)C)[N+](=O)[O-]
C -0.2422 0.5303 3.3493
O 0.3859 -0.0537 2.2103
C -0.2491 0.1524 1.0106
O -0.5877 1.4570 0.7629
C 0.5848 -0.4515 -0.0891
P -0.2213 -0.3426 -1.7541
C 0.8783 -1.5278 -2.6222
C 0.4972 1.2331 -2.3575
N -1.6175 -0.6371 1.0985
O -2.6396 0.0371 1.1745
O -1.5619 -1.8446 1.1500
H -0.3170 1.6096 3.2386
H -1.2337 0.1039 3.5131
H 0.3951 0.2874 4.1916
H -1.5412 1.5375 0.9286
H 0.7551 -1.4988 0.1538
H 1.5456 0.0660 -0.0785
H 1.9333 -1.2969 -2.4663
H 0.6767 -2.5377 -2.2681
H 0.6652 -1.4970 -3.6900
H 0.0924 2.0584 -1.7758
H 1.5857 1.2395 -2.2797
H 0.2160 1.3754 -3.4005